Conformers (calculated, isolated molecules, atoms numbered as in the SMILES, hydrogens last, ±0.4 kJ/mol)

**Cc1ccc(/C=C\OCc2ccccc2)cc1**

| conformer | shape | ΔE (kJ/mol) |
| --- | --- | --- |
| 1 | C4-C5-C6-C7 -174°; C6-C7-O8-C9 158°; C7-O8-C9-C10 -72°; O8-C9-C10-C11 157° | 0.0 |
| 2 | C4-C5-C6-C7 174°; C6-C7-O8-C9 -161°; C7-O8-C9-C10 70°; O8-C9-C10-C11 32° | 0.1 |
| 3 | C4-C5-C6-C7 -178°; C6-C7-O8-C9 -179°; C7-O8-C9-C10 69°; O8-C9-C10-C11 33° | 0.7 |
| 4 | C4-C5-C6-C7 0°; C6-C7-O8-C9 177°; C7-O8-C9-C10 66°; O8-C9-C10-C11 44° | 1.2 |

**Cc1ccc(/C=C\OCc2ccncc2)cc1**

| conformer | shape | ΔE (kJ/mol) |
| --- | --- | --- |
| 1 | C4-C5-C6-C7 170°; C6-C7-O8-C9 -153°; C7-O8-C9-C10 75°; O8-C9-C10-C11 15° | 0.0 |
| 2 | C4-C5-C6-C7 170°; C6-C7-O8-C9 -155°; C7-O8-C9-C10 76°; O8-C9-C10-C11 -167° | 0.0 |
| 3 | C4-C5-C6-C7 171°; C6-C7-O8-C9 -153°; C7-O8-C9-C10 76°; O8-C9-C10-C11 14° | 0.1 |
| 4 | C4-C5-C6-C7 -173°; C6-C7-O8-C9 157°; C7-O8-C9-C10 -77°; O8-C9-C10-C11 169° | 0.1 |
| 5 | C4-C5-C6-C7 176°; C6-C7-O8-C9 -158°; C7-O8-C9-C10 76°; O8-C9-C10-C11 13° | 0.1 |

**Cc1ccc(CO/C=C/C(=O)O)cc1**

| conformer | shape | ΔE (kJ/mol) |
| --- | --- | --- |
| 1 | C4-C5-C6-O7 144°; C5-C6-O7-C8 -73°; C6-O7-C8-C9 1°; C8-C9-C10-O11 0°; C9-C10-O12-H24 180° | 0.0 |
| 2 | C4-C5-C6-O7 89°; C5-C6-O7-C8 -180°; C6-O7-C8-C9 0°; C8-C9-C10-O11 1°; C9-C10-O12-H24 -180° | 0.1 |
| 3 | C4-C5-C6-O7 89°; C5-C6-O7-C8 -180°; C6-O7-C8-C9 0°; C8-C9-C10-O11 -179°; C9-C10-O12-H24 -180° | 1.4 |
| 4 | C4-C5-C6-O7 -145°; C5-C6-O7-C8 73°; C6-O7-C8-C9 -2°; C8-C9-C10-O11 -179°; C9-C10-O12-H24 -180° | 1.5 |
| 5 | C4-C5-C6-O7 53°; C5-C6-O7-C8 -179°; C6-O7-C8-C9 -1°; C8-C9-C10-O11 180°; C9-C10-O12-H24 180° | 1.9 |

**Cc1ccc(CO/C=C/C2CCC2)cc1**

| conformer | shape | ΔE (kJ/mol) |
| --- | --- | --- |
| 1 | C4-C5-C6-O7 -29°; C5-C6-O7-C8 -73°; C6-O7-C8-C9 3°; C8-C9-C10-C11 -126° | 0.0 |
| 2 | C4-C5-C6-O7 51°; C5-C6-O7-C8 -178°; C6-O7-C8-C9 -1°; C8-C9-C10-C11 -128° | 1.0 |
| 3 | C4-C5-C6-O7 -26°; C5-C6-O7-C8 -179°; C6-O7-C8-C9 0°; C8-C9-C10-C11 -126° | 1.3 |
| 4 | C4-C5-C6-O7 -153°; C5-C6-O7-C8 73°; C6-O7-C8-C9 -2°; C8-C9-C10-C11 119° | 3.5 |

**Cc1ccc(CO/C=C/CC(=O)O)cc1**

| conformer | shape | ΔE (kJ/mol) |
| --- | --- | --- |
| 1 | C4-C5-C6-O7 36°; C5-C6-O7-C8 74°; C6-O7-C8-C9 -3°; C8-C9-C10-C11 -125°; C9-C10-C11-O12 -12° | 0.0 |
| 2 | C4-C5-C6-O7 -94°; C5-C6-O7-C8 179°; C6-O7-C8-C9 1°; C8-C9-C10-C11 124°; C9-C10-C11-O12 12° | 0.8 |
| 3 | C4-C5-C6-O7 149°; C5-C6-O7-C8 -71°; C6-O7-C8-C9 0°; C8-C9-C10-C11 -114°; C9-C10-C11-O12 114° | 1.5 |
| 4 | C4-C5-C6-O7 -146°; C5-C6-O7-C8 73°; C6-O7-C8-C9 -2°; C8-C9-C10-C11 -114°; C9-C10-C11-O12 119° | 2.0 |
| 5 | C4-C5-C6-O7 60°; C5-C6-O7-C8 -178°; C6-O7-C8-C9 -2°; C8-C9-C10-C11 -113°; C9-C10-C11-O12 115° | 2.7 |

**Cc1ccc(CO/C=C\CC(=O)O)cc1**

| conformer | shape | ΔE (kJ/mol) |
| --- | --- | --- |
| 1 | C4-C5-C6-O7 -146°; C5-C6-O7-C8 67°; C6-O7-C8-C9 -154°; C8-C9-C10-C11 106°; C9-C10-C11-O12 -105° | 0.0 |
| 2 | C4-C5-C6-O7 144°; C5-C6-O7-C8 -67°; C6-O7-C8-C9 153°; C8-C9-C10-C11 -106°; C9-C10-C11-O12 105° | 0.0 |
| 3 | C4-C5-C6-O7 137°; C5-C6-O7-C8 -68°; C6-O7-C8-C9 -177°; C8-C9-C10-C11 149°; C9-C10-C11-O12 9° | 1.9 |
| 4 | C4-C5-C6-O7 134°; C5-C6-O7-C8 -67°; C6-O7-C8-C9 -179°; C8-C9-C10-C11 157°; C9-C10-C11-O12 7° | 2.0 |
| 5 | C4-C5-C6-O7 -148°; C5-C6-O7-C8 70°; C6-O7-C8-C9 -169°; C8-C9-C10-C11 -140°; C9-C10-C11-O12 -9° | 2.4 |